Calculated conformers of CP(C)[C@@]1(CN)SCCC[C@H]1COc1ccn(CN)c1 (gas phase, atoms numbered as in the SMILES, hydrogens last, from a machine-learned potential, ±0.004 eV):

conformer: shape | energy above the lowest (eV)
- 1: C1-P2-C4-C5 -42°; P2-C4-C5-N6 -172°; C4-C5-N6-H29 -179°; C10-C11-C12-O13 -69°; C11-C12-O13-C14 176°; P2 on C4 axial; C5 on C4 equatorial; C12 on C11 equatorial | 0.000
- 2: C1-P2-C4-C5 -64°; P2-C4-C5-N6 -180°; C4-C5-N6-H29 -50°; C10-C11-C12-O13 51°; C11-C12-O13-C14 177°; P2 on C4 axial; C5 on C4 equatorial; C12 on C11 equatorial | 0.078
- 3: C1-P2-C4-C5 -149°; P2-C4-C5-N6 -162°; C4-C5-N6-H29 179°; C10-C11-C12-O13 -64°; C11-C12-O13-C14 124°; P2 on C4 axial; C5 on C4 equatorial; C12 on C11 equatorial | 0.083
- 4: C1-P2-C4-C5 -69°; P2-C4-C5-N6 177°; C4-C5-N6-H29 180°; C10-C11-C12-O13 -173°; C11-C12-O13-C14 89°; P2 on C4 axial; C5 on C4 equatorial; C12 on C11 equatorial | 0.090
- 5: C1-P2-C4-C5 30°; P2-C4-C5-N6 59°; C4-C5-N6-H29 178°; C10-C11-C12-O13 52°; C11-C12-O13-C14 177° | 0.143